Conformers (computed, isolated molecules, atoms numbered as in the SMILES, hydrogens last, ±0.1 kcal/mol):

**CS(=O)(=O)[C@@H]1C[C@]23CCCC[C@@H]2C[C@H](C(=O)O)SCC[C@@H]3CN1**

conformer: shape, ΔE (kcal/mol)
1: C1-S2-C5-C6 59°; C13-C14-C15-O16 -42°; C14-C15-O17-H42 177°; S2 on C5 equatorial; C8 on C7 axial; C12 on C7 equatorial; C20 on C21 axial; C6 on C7 axial; C21 on C7 equatorial; C13 on C12 equatorial, 0.00
2: C1-S2-C5-C6 59°; C13-C14-C15-O16 9°; C14-C15-O17-H42 10°; S2 on C5 equatorial; C8 on C7 axial; C12 on C7 equatorial; C20 on C21 axial; C6 on C7 axial; C21 on C7 equatorial; C13 on C12 equatorial, 2.37
3: C1-S2-C5-C6 -172°; C13-C14-C15-O16 12°; C14-C15-O17-H42 10°; S2 on C5 equatorial; C8 on C7 axial; C12 on C7 equatorial; C20 on C21 axial; C6 on C7 axial; C21 on C7 equatorial; C13 on C12 equatorial, 3.38
4: C1-S2-C5-C6 58°; C13-C14-C15-O16 -34°; C14-C15-O17-H42 176°, 5.03
5: C1-S2-C5-C6 59°; C13-C14-C15-O16 -8°; C14-C15-O17-H42 179°; S2 on C5 equatorial; C8 on C7 axial; C12 on C7 equatorial; C20 on C21 axial; C6 on C7 axial; C21 on C7 equatorial; C13 on C12 equatorial, 5.70

**CS(=O)(=O)[C@@H]1C[C@]23CCCC[C@@H]2C[C@H](C(=O)O)SCC[C@H]3CN1**

1: C1-S2-C5-C6 61°; C13-C14-C15-O16 -40°; C14-C15-O17-H42 176°; S2 on C5 equatorial; C8 on C7 axial; C12 on C7 equatorial; C20 on C21 equatorial; C6 on C7 axial; C21 on C7 equatorial; C13 on C12 equatorial, 0.00
2: C1-S2-C5-C6 59°; C13-C14-C15-O16 115°; C14-C15-O17-H42 180°; S2 on C5 equatorial; C8 on C7 axial; C12 on C7 equatorial; C20 on C21 equatorial; C6 on C7 axial; C21 on C7 equatorial; C13 on C12 equatorial, 2.13
3: C1-S2-C5-C6 -174°; C13-C14-C15-O16 -39°; C14-C15-O17-H42 178°; S2 on C5 equatorial; C8 on C7 axial; C12 on C7 equatorial; C20 on C21 equatorial; C6 on C7 axial; C21 on C7 equatorial; C13 on C12 equatorial, 2.30
4: C1-S2-C5-C6 60°; C13-C14-C15-O16 29°; C14-C15-O17-H42 7°; S2 on C5 equatorial; C8 on C7 axial; C12 on C7 equatorial; C20 on C21 equatorial; C6 on C7 axial; C21 on C7 equatorial; C13 on C12 equatorial, 2.66
5: C1-S2-C5-C6 60°; C13-C14-C15-O16 -37°; C14-C15-O17-H42 177°; S2 on C5 equatorial; C8 on C7 axial; C12 on C7 equatorial; C20 on C21 equatorial; C6 on C7 axial; C21 on C7 equatorial; C13 on C12 equatorial, 3.38

**C=C[C@@H](OC/C=C\COC)c1ccccc1**

1: C1-C2-C3-O4 0°; C2-C3-O4-C5 -170°; C3-O4-C5-C6 -177°; O4-C5-C6-C7 80°; C6-C7-C8-O9 120°, 0.00
2: C1-C2-C3-O4 1°; C2-C3-O4-C5 -164°; C3-O4-C5-C6 -170°; O4-C5-C6-C7 77°; C6-C7-C8-O9 139°, 0.10
3: C1-C2-C3-O4 2°; C2-C3-O4-C5 -167°; C3-O4-C5-C6 -171°; O4-C5-C6-C7 89°; C6-C7-C8-O9 126°, 0.21
4: C1-C2-C3-O4 1°; C2-C3-O4-C5 -168°; C3-O4-C5-C6 -178°; O4-C5-C6-C7 -103°; C6-C7-C8-O9 111°, 0.29
5: C1-C2-C3-O4 126°; C2-C3-O4-C5 -141°; C3-O4-C5-C6 -62°; O4-C5-C6-C7 116°; C6-C7-C8-O9 -105°, 1.43

**COC(=O)[C@@H]1CS[C@@]2(C#N)CCS[C@@]2(O)[C@H]1C(=O)Cc1csnn1**

1: C1-O2-C3-O4 -2°; O2-C3-C5-C6 106°; S13-C14-O15-H35 34°; C14-C16-C17-O18 100°; C16-C17-C19-C20 123°; C3 on C5 equatorial; C9 on C8 axial; C11 on C8 equatorial; S13 on C14 axial; O15 on C14 equatorial; C17 on C16 equatorial; hydrogen bond O15-H···N24 1.93 Å, 0.00
2: C1-O2-C3-O4 2°; O2-C3-C5-C6 -65°; S13-C14-O15-H35 91°; C14-C16-C17-O18 -71°; C16-C17-C19-C20 119°; C3 on C5 equatorial; C9 on C8 axial; C11 on C8 equatorial; S13 on C14 axial; O15 on C14 equatorial; C17 on C16 equatorial; hydrogen bond O15-H···O18 1.94 Å, 1.34
3: C1-O2-C3-O4 -2°; O2-C3-C5-C6 121°; S13-C14-O15-H35 -175°; C14-C16-C17-O18 81°; C16-C17-C19-C20 -147°; C3 on C5 equatorial; C9 on C8 axial; C11 on C8 equatorial; S13 on C14 axial; O15 on C14 equatorial; C17 on C16 equatorial, 2.79
4: C1-O2-C3-O4 1°; O2-C3-C5-C6 -64°; S13-C14-O15-H35 -175°; C14-C16-C17-O18 84°; C16-C17-C19-C20 144°; C3 on C5 equatorial; C9 on C8 axial; C11 on C8 equatorial; S13 on C14 axial; O15 on C14 equatorial; C17 on C16 equatorial, 3.53
5: C1-O2-C3-O4 -2°; O2-C3-C5-C6 105°; S13-C14-O15-H35 29°; C14-C16-C17-O18 75°; C16-C17-C19-C20 52°; C3 on C5 equatorial; C9 on C8 axial; C11 on C8 equatorial; S13 on C14 axial; O15 on C14 equatorial; C17 on C16 equatorial, 3.67

**COC(=O)[C@@H]1CS[C@@]2(C#N)CCS[C@]2(O)[C@H]1C(=O)Cc1csnn1**

1: C1-O2-C3-O4 0°; O2-C3-C5-C6 -72°; S13-C14-O15-H35 -78°; C14-C16-C17-O18 59°; C16-C17-C19-C20 52°; C3 on C5 equatorial; C9 on C8 axial; C11 on C8 equatorial; S13 on C14 equatorial; O15 on C14 axial; C17 on C16 equatorial; hydrogen bond O15-H···O18 2.01 Å, 0.00
2: C1-O2-C3-O4 1°; O2-C3-C5-C6 -62°; S13-C14-O15-H35 -83°; C14-C16-C17-O18 65°; C16-C17-C19-C20 169°; C3 on C5 equatorial; C9 on C8 axial; C11 on C8 equatorial; S13 on C14 equatorial; O15 on C14 axial; C17 on C16 equatorial; hydrogen bond O15-H···O18 1.97 Å, 0.48
3: C1-O2-C3-O4 1°; O2-C3-C5-C6 -55°; S13-C14-O15-H35 -81°; C14-C16-C17-O18 58°; C16-C17-C19-C20 60°; C3 on C5 equatorial; C9 on C8 axial; C11 on C8 equatorial; S13 on C14 equatorial; O15 on C14 axial; C17 on C16 equatorial; hydrogen bond O15-H···O18 1.94 Å, 1.05

**COC(=O)[C@@H]1CS[C@]2(C#N)CCS[C@@]2(O)[C@@H]1C(=O)Cc1csnn1**

1: C1-O2-C3-O4 -5°; O2-C3-C5-C6 -6°; S13-C14-O15-H35 55°; C14-C16-C17-O18 -7°; C16-C17-C19-C20 163°; C3 on C5 axial; C9 on C8 axial; C11 on C8 equatorial; S13 on C14 equatorial; O15 on C14 axial; C17 on C16 equatorial; hydrogen bond O15-H···O18 2.12 Å, 0.00
2: C1-O2-C3-O4 5°; O2-C3-C5-C6 176°; S13-C14-O15-H35 56°; C14-C16-C17-O18 -18°; C16-C17-C19-C20 46°; C3 on C5 axial; C9 on C8 axial; C11 on C8 equatorial; S13 on C14 equatorial; O15 on C14 axial; C17 on C16 equatorial; hydrogen bond O15-H···O18 2.09 Å, 1.91
3: C1-O2-C3-O4 2°; O2-C3-C5-C6 -82°; S13-C14-O15-H35 161°; C14-C16-C17-O18 -140°; C16-C17-C19-C20 71°; C3 on C5 axial; C9 on C8 axial; C11 on C8 equatorial; S13 on C14 equatorial; O15 on C14 axial; C17 on C16 equatorial; hydrogen bond O15-H···O4 1.73 Å, 1.97
4: C1-O2-C3-O4 4°; O2-C3-C5-C6 180°; S13-C14-O15-H35 -148°; C14-C16-C17-O18 163°; C16-C17-C19-C20 109°; C3 on C5 axial; C9 on C8 axial; C11 on C8 equatorial; S13 on C14 equatorial; O15 on C14 axial; C17 on C16 equatorial, 3.46
5: C1-O2-C3-O4 2°; O2-C3-C5-C6 169°; S13-C14-O15-H35 93°; C14-C16-C17-O18 -65°; C16-C17-C19-C20 172°; hydrogen bond O15-H···O18 1.90 Å, 3.93